Computed bond strengths (isolated molecules, 298.15 K, machine-learned potential, ±0.5 kcal/mol)

C=C(C)COC(=N)CC(C)C:

{"bond": "C-H", "radicals_formed": "[CH]=C(C)COC(=N)CC(C)C + [H]", "bond_dissociation_enthalpy_kcal_per_mol": 112.4}
{"bond": "C-H", "radicals_formed": "[CH2]C(C)CC(=N)OCC(=C)C + [H]", "bond_dissociation_enthalpy_kcal_per_mol": 101.9}
{"bond": "C-C", "radicals_formed": "C=[C]COC(=N)CC(C)C + [CH3]", "bond_dissociation_enthalpy_kcal_per_mol": 101.3}
{"bond": "C-O", "radicals_formed": "C=C(C)C[O] + CC(C)C[C]=N", "bond_dissociation_enthalpy_kcal_per_mol": 98.3}
{"bond": "N-H", "radicals_formed": "C=C(C)COC(=[N])CC(C)C + [H]", "bond_dissociation_enthalpy_kcal_per_mol": 97.9}
{"bond": "C-C", "radicals_formed": "C=[C]C + [CH2]OC(=N)CC(C)C", "bond_dissociation_enthalpy_kcal_per_mol": 97.8}
{"bond": "C-H", "radicals_formed": "C=C(C)COC(=N)C[C](C)C + [H]", "bond_dissociation_enthalpy_kcal_per_mol": 97.7}
{"bond": "C-C", "radicals_formed": "C=C(C)CO[C]=N + [CH2]C(C)C", "bond_dissociation_enthalpy_kcal_per_mol": 94.8}
{"bond": "C-H", "radicals_formed": "C=C(C)COC(=N)[CH]C(C)C + [H]", "bond_dissociation_enthalpy_kcal_per_mol": 93.3}
{"bond": "C-C", "radicals_formed": "C=C(C)COC(=N)C[CH]C + [CH3]", "bond_dissociation_enthalpy_kcal_per_mol": 89.4}
{"bond": "C-H", "radicals_formed": "[CH2]C(=C)COC(=N)CC(C)C + [H]", "bond_dissociation_enthalpy_kcal_per_mol": 89.4}
{"bond": "C-H", "radicals_formed": "C=C(C)[CH]OC(=N)CC(C)C + [H]", "bond_dissociation_enthalpy_kcal_per_mol": 85.0}
{"bond": "C-C", "radicals_formed": "[CH2]C(=N)OCC(=C)C + C[CH]C", "bond_dissociation_enthalpy_kcal_per_mol": 82.6}
{"bond": "C-O", "radicals_formed": "[CH2]C(=C)C + CC(C)CC(=N)[O]", "bond_dissociation_enthalpy_kcal_per_mol": 67.0}

SC1=NCCO1:

{"bond": "C-H", "radicals_formed": "SC1=NC[CH]O1 + [H]", "bond_dissociation_enthalpy_kcal_per_mol": 95.9}
{"bond": "C-S", "radicals_formed": "[SH] + [C]1=NCCO1", "bond_dissociation_enthalpy_kcal_per_mol": 91.1}
{"bond": "C-H", "radicals_formed": "SC1=N[CH]CO1 + [H]", "bond_dissociation_enthalpy_kcal_per_mol": 88.0}
{"bond": "S-H", "radicals_formed": "[S]C1=NCCO1 + [H]", "bond_dissociation_enthalpy_kcal_per_mol": 87.9}

CC(=O)Oc1cccc(CO)c1:

{"bond": "C-H", "radicals_formed": "CC(=O)Oc1[c]ccc(CO)c1 + [H]", "bond_dissociation_enthalpy_kcal_per_mol": 114.1}
{"bond": "C-H", "radicals_formed": "CC(=O)Oc1[c]c(CO)ccc1 + [H]", "bond_dissociation_enthalpy_kcal_per_mol": 113.6}
{"bond": "C-H", "radicals_formed": "CC(=O)Oc1cc[c]c(CO)c1 + [H]", "bond_dissociation_enthalpy_kcal_per_mol": 113.1}
{"bond": "C-H", "radicals_formed": "CC(=O)Oc1c[c]cc(CO)c1 + [H]", "bond_dissociation_enthalpy_kcal_per_mol": 112.9}
{"bond": "O-H", "radicals_formed": "CC(=O)Oc1cccc(C[O])c1 + [H]", "bond_dissociation_enthalpy_kcal_per_mol": 105.2}
{"bond": "C-O", "radicals_formed": "CC([O])=O + OCc1c[c]ccc1", "bond_dissociation_enthalpy_kcal_per_mol": 99.9}
{"bond": "C-C", "radicals_formed": "CC(=O)Oc1c[c]ccc1 + [CH2]O", "bond_dissociation_enthalpy_kcal_per_mol": 99.4}
{"bond": "C-H", "radicals_formed": "[CH2]C(=O)Oc1cccc(CO)c1 + [H]", "bond_dissociation_enthalpy_kcal_per_mol": 98.5}
{"bond": "C-C", "radicals_formed": "[CH3] + O=[C]Oc1cccc(CO)c1", "bond_dissociation_enthalpy_kcal_per_mol": 93.5}
{"bond": "C-H", "radicals_formed": "CC(=O)Oc1cccc([CH]O)c1 + [H]", "bond_dissociation_enthalpy_kcal_per_mol": 83.2}
{"bond": "C-O", "radicals_formed": "[CH2]c1cccc(OC(C)=O)c1 + [OH]", "bond_dissociation_enthalpy_kcal_per_mol": 81.5}
{"bond": "C-O", "radicals_formed": "C[C]=O + [O]c1cccc(CO)c1", "bond_dissociation_enthalpy_kcal_per_mol": 76.1}